Calculated conformers of O/C(=C\Cl)COC(F)(F)F (gas phase, atoms numbered as in the SMILES, hydrogens last, ±0.1 kcal/mol)

| conformer | shape | relative energy (kcal/mol) |
| --- | --- | --- |
| 1 | H11-O1-C2-C3 0°; O1-C2-C5-O6 180°; C2-C5-O6-C7 180°; C5-O6-C7-F8 180° | 0.00 |
| 2 | H11-O1-C2-C3 3°; O1-C2-C5-O6 70°; C2-C5-O6-C7 -172°; C5-O6-C7-F8 -58° | 0.37 |
| 3 | H11-O1-C2-C3 0°; O1-C2-C5-O6 -178°; C2-C5-O6-C7 -109°; C5-O6-C7-F8 56° | 0.50 |
| 4 | H11-O1-C2-C3 -3°; O1-C2-C5-O6 -62°; C2-C5-O6-C7 -93°; C5-O6-C7-F8 179° | 0.81 |
| 5 | H11-O1-C2-C3 3°; O1-C2-C5-O6 89°; C2-C5-O6-C7 -72°; C5-O6-C7-F8 -45° | 2.04 |